## Calculated isomers (gas phase, 298.15 K, ±0.008 eV)

### C5H10O3S2

isomer: relative enthalpy (eV)
- C[S@](=O)[C@@H]1C[C@H]1S(C)(=O)=O: 0.000
- C[S@](=O)[C@H]1C[C@@H]1S(C)(=O)=O: 0.055
- C[S@](=O)[C@@H]1C[C@@H]1S(C)(=O)=O: 0.178
- C[S@](=O)[C@H]1C[C@H]1S(C)(=O)=O: 0.254

### C5H8O2

- CC/C=C/C(=O)O: 0.000
- CC/C=C\C(=O)O: 0.089